Isomers (computed, gas phase, 298.15 K):

C8H13NO3 (±0.5 kcal/mol)

isomer: ΔH relative to the lowest isomer listed (kcal/mol)
- COCC(=O)/C=C\CNC(C)=O: 38.3
- CC(=O)CC(=O)/C=C(\O)N(C)C: 19.0
- C=CCCC(=O)N(C)CC(=O)O: 15.9
- CC(=O)CCC(=O)CNC(C)=O: 4.7
- CC(C)CC(=O)/C=C(\O)C(N)=O: 3.0
- CCCC(=O)/C=C(/O)NC(C)=O: 0.0

C13H11NO3S (±0.8 kcal/mol)

- C#COCc1sncc1Oc1ccc(OC)cc1: 93.9
- C[S@](=O)c1ccc(-c2ccc([N+](=O)[O-])cc2)cc1: 77.7
- O=C[C@H](Cc1cccs1)c1ccc([N+](=O)[O-])cc1: 72.9
- O=C(Cc1ccc([N+](=O)[O-])cc1)Cc1cccs1: 67.2
- O=S(=O)(c1ccccc1)c1ccccc1/C=N/O: 50.6
- CS(=O)(=O)c1oc(C#N)cc1Cc1ccccc1: 36.8
- COc1ccc([C@H](O)c2nccs2)c2cocc12: 35.5
- O=C(Oc1ccno1)c1cccc2c1CCSC2: 34.2
- O=C(O[C@H]1[C@H]2CCO[C@H]21)c1nsc2ccccc12: 32.1
- CS(=O)(=O)c1cccc(C(=O)c2cccnc2)c1: 15.7
- NC(=O)c1ccoc1CC(=O)c1ccccc1S: 1.8
- O=C(Cc1ccncc1)OC(=O)Cc1cccs1: 0.0

C8H12N2 (±0.2 kcal/mol)

- CN(/C=C\C1CC1)CC#N: 2.2
- CN(/C=C/C1CC1)CC#N: 0.0